Computed proton affinities (gas phase, 298.15 K, ±0.5 kcal/mol):

CSC1C=CCC=C1:

| ion formed | atom | proton affinity (kcal/mol) |
| --- | --- | --- |
| C[SH+]C1C=CCC=C1 | S | 205.9 |

C=Cc1c[nH]c(SC)n1:

| ion formed | atom | proton affinity (kcal/mol) |
| --- | --- | --- |
| C=Cc1c[nH]c(SC)[nH+]1 | N | 229.0 |
| C=Cc1c[nH]c([SH+]C)n1 | S | 194.5 |

COC(CS)=NCCCO:

| ion formed | atom | proton affinity (kcal/mol) |
| --- | --- | --- |
| COC(CS)=[NH+]CCCO | N | 234.6 |
| C[OH+]C(CS)=NCCCO | O | 199.0 |

N#Cc1ccc(CCC(Br)C2CCC2)cc1:

| ion formed | atom | proton affinity (kcal/mol) |
| --- | --- | --- |
| [NH+]#Cc1ccc(CCC(Br)C2CCC2)cc1 | N | 197.3 |

CS(=O)(=O)C1CCCC(CN)C1:

| ion formed | atom | proton affinity (kcal/mol) |
| --- | --- | --- |
| CS(=O)(=O)C1CCCC(C[NH3+])C1 | N | 231.0 |

CS(=O)(=O)CNC(=O)CC1CC1:

| ion formed | atom | proton affinity (kcal/mol) |
| --- | --- | --- |
| CS(=O)(=O)CNC(=[OH+])CC1CC1 | O | 213.6 |

NC(=O)C=CC(=O)O:

| ion formed | atom | proton affinity (kcal/mol) |
| --- | --- | --- |
| NC(=[OH+])C=CC(=O)O | O | 207.8 |

CN(C)c1ccc(C(F)(F)F)o1:

| ion formed | atom | proton affinity (kcal/mol) |
| --- | --- | --- |
| C[NH+](C)c1ccc(C(F)(F)F)o1 | N | 209.5 |

COCc1cccnc1COC:

| ion formed | atom | proton affinity (kcal/mol) |
| --- | --- | --- |
| COCc1ccc[nH+]c1COC | N | 234.7 |
| COCc1ncccc1C[OH+]C | O | 216.7 |

CC(=O)NC1C=C(C(C)=O)C1:

| ion formed | atom | proton affinity (kcal/mol) |
| --- | --- | --- |
| CC(=O)C1=CC(NC(C)=[OH+])C1 | O | 213.0 |
| CC(=O)NC1C=C(C(C)=[OH+])C1 | O | 209.9 |

c1ncc(C2CC2)[nH]1:

| ion formed | atom | proton affinity (kcal/mol) |
| --- | --- | --- |
| c1[nH]c(C2CC2)c[nH+]1 | N | 231.2 |

C#CC1CCC(CO)CC1:

| ion formed | atom | proton affinity (kcal/mol) |
| --- | --- | --- |
| C#CC1CCC(C[OH2+])CC1 | O | 194.9 |